Enthalpies of isomers (computed, gas phase, 298.15 K)

**C5H6FNO (±0.18 kcal/mol)**

isomer: relative enthalpy (kcal/mol)
C#CCC/C(F)=N/O: 0.0
C#CCC/C(F)=N\O: 1.2

**C14H21N4O4P (±1 kcal/mol)**

CP(C)NC(=O)[C@]1(C(N)=O)CC[C@@H]1[C@H](O)c1c[nH]cc1/C=N/O: 0.0
C[P@](CC(=O)O[C@H](C=O)/N=C(\CO)n1cncn1)[C@@H]1C[C@H](C)C1: 25.1

**C11H13N5O (±0.3 kcal/mol)**

C(=N\C1CCCCC1)/c1cnnc2nnoc12: 0.0
C(=N/C1CCCCC1)/c1cnnc2nnoc12: 5.6

**C5H7NO2S (±0.19 kcal/mol)**

CS/C=N/C(=O)CC=O: 0.0
CS/C=N\C(=O)CC=O: 3.2